Calculated enthalpies of isomers (gas phase, 298.15 K, from a machine-learned potential, ±0.3 kcal/mol):

C12H19N3O5S

isomer: ΔH relative to the lowest isomer listed (kcal/mol)
CCO[C@@H]1CCO[C@H](C=O)C[C@@H]1S(=O)(=O)Nc1cnc[nH]1: 0.9
CCO[C@@H]1CCO[C@@H](C=O)C[C@@H]1S(=O)(=O)Nc1cnc[nH]1: 1.7
CCO[C@@H]1CCO[C@H](C=O)C[C@H]1S(=O)(=O)Nc1cnc[nH]1: 0.0
CCO[C@@H]1CCO[C@@H](C=O)C[C@H]1S(=O)(=O)Nc1cnc[nH]1: 1.0

C6H11NOS

C1CN[C@@H]2CSO[C@H]2C1: 2.1
C1CN[C@@H]2CSO[C@@H]2C1: 0.0

C10H14O

CC(C)[C@@H]1C[C@H]1c1ccco1: 0.0
CC(C)[C@@H]1C[C@@H]1c1ccco1: 0.4

C10H12N2

C(=N/CC1CC1)/c1ccncc1: 6.0
C(=N\CC1CC1)/c1ccncc1: 0.0

C12H13NO3

Nc1ccc(/C=C/C(=O)OC[C@@H]2CO2)cc1: 0.0
Nc1ccc(/C=C\C(=O)OC[C@@H]2CO2)cc1: 4.9

C19H20N2O2S

O=C(c1ccccc1)[C@@H]1C[C@@H]2C[C@@H](/N=N/c3ccsc3)CC[C@@H]2O1: 0.0
O=C(c1ccccc1)[C@@H]1C[C@@H]2C[C@H](/N=N/c3ccsc3)CC[C@@H]2O1: 3.3

C7H10N7OPS

CP(C)CCc1nc(/N=N/c2nnon2)ns1: 0.0
CP(C)CCc1nc(/N=N\c2nnon2)ns1: 6.6

C11H13F3N2O2

C[C@@H]1c2c(c[nH]c2O)CC[C@@]1(/C=N\O)C(F)(F)F: 4.1
C[C@@H]1c2c(c[nH]c2O)CC[C@]1(/C=N/O)C(F)(F)F: 0.0
C[C@@H]1c2c(c[nH]c2O)CC[C@]1(/C=N\O)C(F)(F)F: 2.9
C[C@@H]1c2c(c[nH]c2O)CC[C@@]1(/C=N/O)C(F)(F)F: 1.0